## Computed enthalpies of homolysis of CC(=O)C1CCCC(C)N1 (gas phase, 298.15 K, some bonds left out, ±0.5 kcal/mol)

| bond | radicals formed | enthalpy of homolysis (kcal/mol) |
| --- | --- | --- |
| C-H | [CH2]C1CCCC(C(C)=O)N1 + [H] (hydrogen atom) | 102.3 |
| C-H | CC(=O)C1[CH]CCC(C)N1 + [H] (hydrogen atom) | 101.2 |
| C-H | CC(=O)C1CC[CH]C(C)N1 + [H] (hydrogen atom) | 100.8 |
| C-H | CC(=O)C1C[CH]CC(C)N1 + [H] (hydrogen atom) | 98.9 |
| C-H | [CH2]C(=O)C1CCCC(C)N1 + [H] (hydrogen atom) | 96.0 |
| N-H | CC(=O)C1CCCC(C)[N]1 + [H] (hydrogen atom) | 95.1 |
| C-H | C[C]1CCCC(C(C)=O)N1 + [H] (hydrogen atom) | 91.1 |
| C-C | CC(=O)C1CCC[CH]N1 + [CH3] (methyl radical) | 83.7 |
| C-C | [CH3] (methyl radical) + CC1CCCC([C]=O)N1 | 83.5 |
| C-C | C[C]=O (acetyl radical) + CC1CCC[CH]N1 | 76.3 |